**Vibrations of COCO[C@H]1[C@@H](C(N)=O)CN(CO)[C@@H]1NO, C8H17N3O5 (computed, gas phase, harmonic)**

Frequencies (harmonic, cm-1): 35, 48, 68, 82, 96, 115, 123, 145, 154, 178, 199, 214, 232, 251, 256, 278, 311, 315, 364, 412, 444, 475, 515, 540, 571, 592, 629, 651, 690, 750, 785, 816, 846, 888, 938, 953, 988, 1030, 1039, 1052, 1064, 1080, 1087, 1103, 1118, 1152, 1162, 1185, 1196, 1204, 1213, 1230, 1252, 1271, 1294, 1306, 1328, 1335, 1345, 1359, 1380, 1394, 1407, 1425, 1438, 1459, 1462, 1482, 1501, 1509, 1513, 1519, 1523, 1533, 1630, 1747, 3002, 3018, 3029, 3035, 3040, 3075, 3085, 3090, 3094, 3097, 3099, 3153, 3496, 3607, 3702, 3751, 3842
Zero-point energy: 733 kJ/mol
Entropy at 298.15 K (vibrations below 60 cm^-1 counted as 60): 553.3 J/(mol K)
Rotational constants (GHz): 0.704, 0.455, 0.314